Effects of one substituent, computed (isolated molecules, 298.15 K, ±2 kJ/mol):

**Cleavage of the disulfide with hydrogen with [H][H]**

substituent     molecule                        product                            reaction enthalpy (kJ/mol)
H               CC#CCSSC                        CC#CCS + CS                        -15.4
nitro           CC#CCSSC[N+](=O)[O-]            CC#CCS + O=[N+]([O-])CS            -11.3
isopropyl       CC#CCSSCC(C)C                   CC#CCS + CC(C)CS                   -12.2
methyl          CC#CCSSCC                       CC#CCS + CCS                       -13.3
silyl           CC#CCSSC[SiH3]                  CC#CCS + [SiH3]CS                  -13.9
chloromethyl    CC#CCSSCCCl                     CC#CCS + SCCCl                     -11.8
bromo           CC#CCSSCBr                      CC#CCS + SCBr                      -13.2
methylsulfonyl  CC#CCSSCS(C)(=O)=O              CC#CCS + CS(=O)(=O)CS              -14.9
benzyl          CC#CCSSCCc1ccccc1               CC#CCS + SCCc1ccccc1               -10.2
4-chlorophenyl  CC#CCSSCc1ccc(Cl)cc1            CC#CCS + SCc1ccc(Cl)cc1            -6.5
4-nitrophenyl   CC#CCSSCc1ccc([N+](=O)[O-])cc1  CC#CCS + O=[N+]([O-])c1ccc(CS)cc1  -6.2

**Hydrolysis of the C(=O)-N bond with O**

substituent        molecule              product                   reaction enthalpy (kJ/mol)
ethynyl            C#CNC(=O)O            C#CN + O=C(O)O            8.2
methoxy            CONC(=O)O             CON + O=C(O)O             11.7
4-cyanophenyl      N#Cc1ccc(NC(=O)O)cc1  N#Cc1ccc(N)cc1 + O=C(O)O  16.0
cyanomethyl        N#CCNC(=O)O           N#CCN + O=C(O)O           23.6
dimethylphosphino  CP(C)NC(=O)O          CP(C)N + O=C(O)O          30.0
carboxy            O=C(O)NC(=O)O         NC(=O)O + O=C(O)O         4.9
methylsulfinyl     CS(=O)NC(=O)O         CS(N)=O + O=C(O)O         -1.5
vinyl              C=CNC(=O)O            C=CN + O=C(O)O            30.4
methylsulfonyl     CS(=O)(=O)NC(=O)O     CS(N)(=O)=O + O=C(O)O     -5.8
methyl             CNC(=O)O              CN + O=C(O)O              39.2
2-thienyl          O=C(O)Nc1cccs1        Nc1cccs1 + O=C(O)O        25.5
acetoxy            CC(=O)ONC(=O)O        CC(=O)ON + O=C(O)O        4.4
propynyl           CC#CNC(=O)O           CC#CN + O=C(O)O           14.0
fluoro             O=C(O)NF              NF + O=C(O)O              -8.6
cyclopropyl        O=C(O)NC1CC1          NC1CC1 + O=C(O)O          31.6
hydroxy            O=C(O)NO              NO + O=C(O)O              10.2
bromo              O=C(O)NBr             NBr + O=C(O)O             -2.6
trifluoromethyl    O=C(O)NC(F)(F)F       NC(F)(F)F + O=C(O)O       -7.4
cyano              N#CNC(=O)O            N#CN + O=C(O)O            -6.3
H                  NC(=O)O               N + O=C(O)O               17.7
trimethylsilyl     C[Si](C)(C)NC(=O)O    C[Si](C)(C)N + O=C(O)O    37.7
propargyl          C#CCNC(=O)O           C#CCN + O=C(O)O           29.5
ethyl              CCNC(=O)O             CCN + O=C(O)O             40.2
difluoromethyl     O=C(O)NC(F)F          NC(F)F + O=C(O)O          12.4
nitro              O=C(O)N[N+](=O)[O-]   N[N+](=O)[O-] + O=C(O)O   -18.2
dihydroxyboryl     O=C(O)NB(O)O          NB(O)O + O=C(O)O          41.0
allyl              C=CCNC(=O)O           C=CCN + O=C(O)O           36.7
oxiranyl           O=C(O)NC1CO1          NC1CO1 + O=C(O)O          20.5
2-furyl            O=C(O)Nc1ccco1        Nc1ccco1 + O=C(O)O        21.4
4-methoxyphenyl    COc1ccc(NC(=O)O)cc1   COc1ccc(N)cc1 + O=C(O)O   25.9
4-aminophenyl      Nc1ccc(NC(=O)O)cc1    Nc1ccc(N)cc1 + O=C(O)O    26.5
carboxymethyl      O=C(O)CNC(=O)O        NCC(=O)O + O=C(O)O        33.3
silyl              O=C(O)N[SiH3]         N[SiH3] + O=C(O)O         28.8
methoxymethyl      COCNC(=O)O            COCN + O=C(O)O            31.7
2-oxopropyl        CC(=O)CNC(=O)O        CC(=O)CN + O=C(O)O        39.0
chloromethyl       O=C(O)NCCl            NCCl + O=C(O)O            19.5
isopropyl          CC(C)NC(=O)O          CC(C)N + O=C(O)O          37.8
tert-butyl         CC(C)(C)NC(=O)O       CC(C)(C)N + O=C(O)O       33.8
methylthio         CSNC(=O)O             CSN + O=C(O)O             20.7
4-pyridyl          O=C(O)Nc1ccncc1       Nc1ccncc1 + O=C(O)O       15.8

**Proton affinity**

substituent      molecule                              product                                   proton affinity (kJ/mol)
mercapto         COC(=O)CC(=O)Nc1cccc(S)c1             COC(=O)CC(=[OH+])Nc1cccc(S)c1             904.4
amino            COC(=O)CC(=O)Nc1cccc(N)c1             COC(=O)CC(=[OH+])Nc1cccc(N)c1             926.8
hydroxymethyl    COC(=O)CC(=O)Nc1cccc(CO)c1            COC(=O)CC(=[OH+])Nc1cccc(CO)c1            919.2
methoxycarbonyl  COC(=O)CC(=O)Nc1cccc(C(=O)OC)c1       COC(=O)CC(=[OH+])Nc1cccc(C(=O)OC)c1       906.1
carboxy          COC(=O)CC(=O)Nc1cccc(C(=O)O)c1        COC(=O)CC(=[OH+])Nc1cccc(C(=O)O)c1        899.8
tert-butyl       COC(=O)CC(=O)Nc1cccc(C(C)(C)C)c1      COC(=O)CC(=[OH+])Nc1cccc(C(C)(C)C)c1      917.7
ethynyl          C#Cc1cccc(NC(=O)CC(=O)OC)c1           C#Cc1cccc(NC(=[OH+])CC(=O)OC)c1           903.7
cyclopropyl      COC(=O)CC(=O)Nc1cccc(C2CC2)c1         COC(=O)CC(=[OH+])Nc1cccc(C2CC2)c1         914.9
formyl           COC(=O)CC(=O)Nc1cccc(C=O)c1           COC(=O)CC(=[OH+])Nc1cccc(C=O)c1           895.6
acetamido        COC(=O)CC(=O)Nc1cccc(NC(C)=O)c1       COC(=O)CC(=[OH+])Nc1cccc(NC(C)=O)c1       917.1
isopropyl        COC(=O)CC(=O)Nc1cccc(C(C)C)c1         COC(=O)CC(=[OH+])Nc1cccc(C(C)C)c1         915.8
methylsulfonyl   COC(=O)CC(=O)Nc1cccc(S(C)(=O)=O)c1    COC(=O)CC(=[OH+])Nc1cccc(S(C)(=O)=O)c1    888.0
methyl           COC(=O)CC(=O)Nc1cccc(C)c1             COC(=O)CC(=[OH+])Nc1cccc(C)c1             914.4
aminomethyl      COC(=O)CC(=O)Nc1cccc(CN)c1            COC(=O)CC(=[OH+])Nc1cccc(CN)c1            922.5
methylthio       COC(=O)CC(=O)Nc1cccc(SC)c1            COC(=O)CC(=[OH+])Nc1cccc(SC)c1            918.0
trifluoromethyl  COC(=O)CC(=O)Nc1cccc(C(F)(F)F)c1      COC(=O)CC(=[OH+])Nc1cccc(C(F)(F)F)c1      888.8
fluoro           COC(=O)CC(=O)Nc1cccc(F)c1             COC(=O)CC(=[OH+])Nc1cccc(F)c1             896.6
carbamoyl        COC(=O)CC(=O)Nc1cccc(C(N)=O)c1        COC(=O)CC(=[OH+])Nc1cccc(C(N)=O)c1        911.9
chloro           COC(=O)CC(=O)Nc1cccc(Cl)c1            COC(=O)CC(=[OH+])Nc1cccc(Cl)c1            897.0
methoxy          COC(=O)CC(=O)Nc1cccc(OC)c1            COC(=O)CC(=[OH+])Nc1cccc(OC)c1            914.1
dimethylamino    COC(=O)CC(=O)Nc1cccc(N(C)C)c1         COC(=O)CC(=[OH+])Nc1cccc(N(C)C)c1         925.8
acetoxy          COC(=O)CC(=O)Nc1cccc(OC(C)=O)c1       COC(=O)CC(=[OH+])Nc1cccc(OC(C)=O)c1       911.0
bromo            COC(=O)CC(=O)Nc1cccc(Br)c1            COC(=O)CC(=[OH+])Nc1cccc(Br)c1            897.0
acetyl           COC(=O)CC(=O)Nc1cccc(C(C)=O)c1        COC(=O)CC(=[OH+])Nc1cccc(C(C)=O)c1        909.8
H                COC(=O)CC(=O)Nc1ccccc1                COC(=O)CC(=[OH+])Nc1ccccc1                909.3
vinyl            C=Cc1cccc(NC(=O)CC(=O)OC)c1           C=Cc1cccc(NC(=[OH+])CC(=O)OC)c1           909.8
ethyl            CCc1cccc(NC(=O)CC(=O)OC)c1            CCc1cccc(NC(=[OH+])CC(=O)OC)c1            915.2
cyano            COC(=O)CC(=O)Nc1cccc(C#N)c1           COC(=O)CC(=[OH+])Nc1cccc(C#N)c1           883.6
hydroxy          COC(=O)CC(=O)Nc1cccc(O)c1             COC(=O)CC(=[OH+])Nc1cccc(O)c1             908.3
nitro            COC(=O)CC(=O)Nc1cccc([N+](=O)[O-])c1  COC(=O)CC(=[OH+])Nc1cccc([N+](=O)[O-])c1  882.3